Distorted molecules, calculated positions (Å) and forces (eV/Å, ±0.009). Atoms in the order of the SMILES, hydrogens last

## O=C1NC(=O)[C@H](CO)[C@@H]1[C@H]1CO1

Energy above the relaxed shape: 2.268 eV

atom	x (Å)	y (Å)	z (Å)	Fx (eV/Å)	Fy (eV/Å)	Fz (eV/Å)
O1	-1.117	-2.331	0.172	-0.001	-0.136	0.119
C2	-0.157	-1.609	0.066	-0.937	-1.004	-0.205
N3	1.058	-1.815	0.684	0.174	-1.414	0.256
C4	1.977	-0.795	0.506	-0.805	-1.348	2.053
O5	3.101	-0.790	0.937	-0.035	0.303	-0.465
C6	1.084	0.200	-0.037	7.186	5.368	-7.517
C7	1.022	1.460	0.701	-1.085	0.146	1.303
O8	0.318	1.038	1.846	-0.682	0.750	1.616
C9	0.012	-0.379	-0.822	-2.393	-1.360	0.865
C10	-1.186	0.511	-1.004	-0.207	-0.021	-0.068
C11	-2.570	0.099	-0.768	-0.026	0.021	-0.024
O12	-1.884	0.955	0.164	0.031	-0.049	-0.031
H13	1.232	-2.606	1.283	-0.053	-0.169	-0.133
H14	1.941	0.658	-1.067	-1.821	-0.994	2.347
H15	0.502	2.271	0.186	0.048	-0.138	-0.162
H16	1.987	1.833	1.041	0.051	-0.302	-0.240
H17	-0.615	0.977	1.608	0.002	0.058	0.073
H18	0.243	-0.790	-1.811	0.516	0.303	0.196
H19	-1.024	1.308	-1.724	0.027	-0.005	0.008
H20	-3.357	0.596	-1.319	0.007	0.003	0.006
H21	-2.764	-0.897	-0.405	0.006	-0.014	0.006

Bond to hydrogen, length, relaxed length, force on H away from its neighbour:
N3–H13 1.007 1.007 0.044
C6–H14 1.416 1.089 -3.131
C7–H15 1.092 1.092 -0.049
C7–H16 1.089 1.089 -0.133
O8–H17 0.965 0.965 -0.024
C9–H18 1.096 1.096 -0.182
C10–H19 1.086 1.086 -0.005
C11–H20 1.082 1.082 -0.007
C11–H21 1.078 1.078 0.014

## C=C[C@H](C=O)CCF

Energy above the relaxed shape: 2.613 eV

atom	x (Å)	y (Å)	z (Å)	Fx (eV/Å)	Fy (eV/Å)	Fz (eV/Å)
C1	-1.204	-2.457	-0.348	0.435	1.461	1.099
C2	-0.544	-1.496	0.345	-3.352	-2.636	4.896
C3	0.110	-0.350	-0.086	1.401	3.927	-4.519
C4	1.584	-0.491	0.141	-8.024	-11.363	-11.799
O5	2.209	0.056	0.808	10.110	9.889	11.424
C6	-0.221	1.049	0.420	-4.878	-0.128	-0.119
C7	0.304	2.310	-0.258	-0.199	-1.836	-0.585
F8	-0.090	2.293	-1.688	0.906	0.379	2.826
H9	-1.701	-3.250	0.256	0.334	0.605	-1.251
H10	-1.314	-2.189	-1.403	-0.115	-1.139	0.093
H11	-0.688	-1.479	1.528	0.612	-0.648	-2.257
H12	-0.083	-0.310	-1.226	0.789	0.015	1.284
H13	2.042	-1.381	-0.455	-0.601	0.512	0.128
H14	-1.392	1.116	0.401	1.783	-0.015	-0.315
H15	-0.100	1.100	1.476	0.825	0.264	0.951
H16	-0.102	3.145	0.314	-0.164	0.226	-0.871
H17	1.382	2.275	-0.109	0.135	0.487	-0.984

Bond to hydrogen, length, relaxed length, force on H away from its neighbour:
C1–H9 1.114 1.080 -1.258
C1–H10 1.094 1.082 -0.357
C2–H11 1.192 1.086 -2.323
C3–H12 1.157 1.093 -1.396
C4–H13 1.165 1.105 -0.693
C6–H14 1.173 1.090 -1.776
C6–H15 1.064 1.092 1.050
C7–H16 1.091 1.089 -0.223
C7–H17 1.089 1.087 -0.017

## C=CC/C(S)=N/C

Energy above the relaxed shape: 7.145 eV

atom	x (Å)	y (Å)	z (Å)	Fx (eV/Å)	Fy (eV/Å)	Fz (eV/Å)
C1	-1.168	-1.656	-2.217	8.124	-5.450	5.075
C2	-0.147	-1.204	-1.370	1.845	-2.840	0.507
C3	0.217	0.315	-1.120	2.875	-4.159	3.030
C4	0.310	0.643	0.524	-14.486	-7.721	-13.286
S5	-1.356	0.166	1.305	3.595	3.491	4.942
N6	1.254	1.008	0.976	10.310	1.013	-8.163
C7	1.232	1.439	2.068	4.464	4.297	23.151
H8	-1.277	-2.725	-2.431	-0.258	0.779	0.062
H9	-1.713	-0.950	-2.444	-5.993	6.360	-3.241
H10	0.658	-2.066	-0.795	-2.490	2.638	-1.929
H11	-0.564	0.725	-1.561	-3.441	2.917	-1.616
H12	1.160	0.556	-1.676	-0.682	-0.120	0.931
H13	-2.010	-0.428	0.487	-1.869	-2.336	-4.211
H14	2.369	1.528	2.609	-2.482	0.440	-1.485
H15	0.903	0.595	2.922	0.132	1.362	-1.750
H16	0.678	2.306	2.574	0.354	-0.672	-2.017

Bond to hydrogen, length, relaxed length, force on H away from its neighbour:
C1–H8 1.096 1.080 -0.746
C1–H9 0.920 1.083 9.227
C2–H10 1.312 1.084 -4.106
C3–H11 0.986 1.093 4.660
C3–H12 1.121 1.090 -1.061
S5–H13 1.204 1.338 5.029
C7–H14 1.262 1.085 -2.841
C7–H15 1.245 1.094 -2.159
C7–H16 1.147 1.092 -1.569